Reaction thermochemistry (calculated, gas phase, 298.15 K, ±3 kJ/mol)

| reaction | heat of reaction (kJ/mol) | ΔG (kJ/mol) |
| --- | --- | --- |
| CC(C)C1CCCC(CO)O1 + ClCl ⇌ CC(C)C1CCC(Cl)C(CO)O1 + Cl | -129.7 | -127.1 |
| CC(C)C1CCCC(CO)O1 ⇌ CC(C)C1CCCC(C=O)O1 + [H][H] | 85.8 | 47.0 |
| CC(C)C1CCCC(CO)O1 + C ⇌ CC1CCCC(CO)O1 + CCC | 14.8 | 7.2 |
| CC(C)C1CCCC(CO)O1 + ClCl ⇌ CC(C)C1CCCC(Cl)(CO)O1 + Cl | -140.5 | -136.7 |
| CC(C)C1CCCC(Cc2ccccc2)O1 + ClCl ⇌ CC(C)C1OC(Cc2ccccc2)CCC1Cl + Cl | -125.1 | -121.8 |
| CC(C)C1CCCC(Cc2ccccc2)O1 + ClCl ⇌ CC(C)C1CCCC(Cl)(Cc2ccccc2)O1 + Cl | -148.0 | -143.8 |
| CC(C)C1CCCC(Cc2ccccc2)O1 + ClCl ⇌ CC(C)C1CCCC(Cc2ccccc2Cl)O1 + Cl | -109.9 | -105.6 |
| CC(C)C1CCCC(Cc2ccccc2)O1 + C ⇌ CC1CCCC(Cc2ccccc2)O1 + CCC | 17.1 | 8.0 |
| CC(C)C1CCCC(Cl)O1 + ClCl ⇌ CC(C)C1CCCC(Cl)(Cl)O1 + Cl | -120.0 | -116.4 |
| CC(C)C1CCCC(Cl)O1 + ClCl ⇌ CC(C)(Cl)C1CCCC(Cl)O1 + Cl | -127.4 | -123.0 |
| CC(C)C1CCCC(Cl)O1 + C ⇌ CC + CCC1CCCC(Cl)O1 | 15.9 | 11.3 |
| CC(C)C1CCCC(Cl)O1 ⇌ CC(C)C1CCC=CO1 + Cl | 63.8 | 17.6 |